Proton affinities, computed (isolated molecules, 298.15 K, from a machine-learned potential, ±0.5 kcal/mol)

CC(=O)NCCc1ccc(Cl)cc1

ion formed                 atom  proton affinity (kcal/mol)
CC(=[OH+])NCCc1ccc(Cl)cc1  O     217.1

CC(=O)OCCC(N)=O

ion formed           atom  proton affinity (kcal/mol)
CC(=O)OCCC(N)=[OH+]  O     220.3